Acidities, calculated (gas phase, 298.15 K, ±2 kJ/mol):

NCc1cc(S)n[nH]1:

| ion formed | atom | deprotonation enthalpy (kJ/mol) |
| --- | --- | --- |
| NCc1cc(S)n[n-]1 | N | 1444.7 |
| NCc1cc([S-])n[nH]1 | S | 1445.9 |
| [NH-]Cc1cc(S)n[nH]1 | N | 1577.5 |

NCc1cc([N+](=O)[O-])n[nH]1:

| ion formed | atom | deprotonation enthalpy (kJ/mol) |
| --- | --- | --- |
| NCc1cc([N+](=O)[O-])n[n-]1 | N | 1388.0 |

Nc1cc(Br)n[nH]1:

| ion formed | atom | deprotonation enthalpy (kJ/mol) |
| --- | --- | --- |
| Nc1cc(Br)n[n-]1 | N | 1433.8 |
| [NH-]c1cc(Br)n[nH]1 | N | 1473.4 |

Nc1cc(C(=O)O)n[nH]1:

| ion formed | atom | deprotonation enthalpy (kJ/mol) |
| --- | --- | --- |
| Nc1cc(C(=O)O)n[n-]1 | N | 1393.7 |
| [NH-]c1cc(C(=O)O)n[nH]1 | N | 1449.4 |
| Nc1cc(C(=O)[O-])n[nH]1 | O | 1451.5 |

Nc1cc(F)n[nH]1:

| ion formed | atom | deprotonation enthalpy (kJ/mol) |
| --- | --- | --- |
| Nc1cc(F)n[n-]1 | N | 1451.9 |
| [NH-]c1cc(F)n[nH]1 | N | 1482.7 |

Nc1cc(S)n[nH]1:

| ion formed | atom | deprotonation enthalpy (kJ/mol) |
| --- | --- | --- |
| Nc1cc([S-])n[nH]1 | S | 1447.6 |
| Nc1cc(S)n[n-]1 | N | 1450.7 |
| [NH-]c1cc(S)n[nH]1 | N | 1487.9 |

O=C(O)c1cc(C(=O)O)[nH]n1:

| ion formed | atom | deprotonation enthalpy (kJ/mol) |
| --- | --- | --- |
| O=C(O)c1cc(C(=O)[O-])[nH]n1 | O | 1347.7 |
| O=C(O)c1cc(C(=O)O)[n-]n1 | N | 1359.3 |
| O=C([O-])c1cc(C(=O)O)[nH]n1 | O | 1416.4 |

O=C(O)c1cc(C(F)(F)F)n[nH]1:

| ion formed | atom | deprotonation enthalpy (kJ/mol) |
| --- | --- | --- |
| O=C([O-])c1cc(C(F)(F)F)n[nH]1 | O | 1356.5 |
| O=C(O)c1cc(C(F)(F)F)n[n-]1 | N | 1381.6 |